**Conformers, calculated (gas phase, atoms numbered as in the SMILES, hydrogens last, machine-learned potential, ±0.4 kJ/mol)**

CCOc1ncc(NC/C(=N/[C@@H]2CCCNCC2)n2ncnn2)s1

conformer: shape | energy above the lowest (kJ/mol)
1: C1-C2-O3-C4 179°; C2-O3-C4-N5 0°; C6-C7-N8-C9 -113°; C7-N8-C9-C10 70°; N8-C9-C10-N11 15° | 0.0
2: C1-C2-O3-C4 79°; C2-O3-C4-N5 4°; C6-C7-N8-C9 -111°; C7-N8-C9-C10 48°; N8-C9-C10-N11 -129° | 5.1
3: C1-C2-O3-C4 179°; C2-O3-C4-N5 1°; C6-C7-N8-C9 -125°; C7-N8-C9-C10 -89°; N8-C9-C10-N11 119° | 9.4
4: C1-C2-O3-C4 179°; C2-O3-C4-N5 0°; C6-C7-N8-C9 -5°; C7-N8-C9-C10 168°; N8-C9-C10-N11 -108°; hydrogen bond N8-H···N23 2.23 Å | 9.5
5: C1-C2-O3-C4 80°; C2-O3-C4-N5 2°; C6-C7-N8-C9 128°; C7-N8-C9-C10 -154°; N8-C9-C10-N11 13° | 12.8

CCOc1ncc(NC/C(=N\[C@@H]2CCCNCC2)n2ncnn2)s1

1: C1-C2-O3-C4 180°; C2-O3-C4-N5 0°; C6-C7-N8-C9 106°; C7-N8-C9-C10 -70°; N8-C9-C10-N11 110° | 0.0
2: C1-C2-O3-C4 79°; C2-O3-C4-N5 3°; C6-C7-N8-C9 -110°; C7-N8-C9-C10 -162°; N8-C9-C10-N11 92° | 2.5
3: C1-C2-O3-C4 178°; C2-O3-C4-N5 0°; C6-C7-N8-C9 -4°; C7-N8-C9-C10 169°; N8-C9-C10-N11 -106° | 5.6
4: C1-C2-O3-C4 82°; C2-O3-C4-N5 0°; C6-C7-N8-C9 100°; C7-N8-C9-C10 72°; N8-C9-C10-N11 69° | 9.1
5: C1-C2-O3-C4 81°; C2-O3-C4-N5 2°; C6-C7-N8-C9 113°; C7-N8-C9-C10 78°; N8-C9-C10-N11 63° | 12.4

CCOc1ncc(OC)c2c1nc(C=O)n2B(O)O

1: C1-C2-O3-C4 179°; C2-O3-C4-N5 -1°; C6-C7-O8-C9 0°; N12-C13-C14-O15 -177°; C13-N16-B17-O18 172°; hydrogen bond O19-H···O15 1.65 Å | 0.0
2: C1-C2-O3-C4 82°; C2-O3-C4-N5 2°; C6-C7-O8-C9 -86°; N12-C13-C14-O15 176°; C13-N16-B17-O18 13°; hydrogen bond O18-H···O15 1.67 Å | 4.8
3: C1-C2-O3-C4 -179°; C2-O3-C4-N5 -1°; C6-C7-O8-C9 2°; N12-C13-C14-O15 175°; C13-N16-B17-O18 -82° | 20.7
4: C1-C2-O3-C4 -180°; C2-O3-C4-N5 1°; C6-C7-O8-C9 0°; N12-C13-C14-O15 180°; C13-N16-B17-O18 -92° | 31.1
5: C1-C2-O3-C4 -179°; C2-O3-C4-N5 0°; C6-C7-O8-C9 -1°; N12-C13-C14-O15 -7°; C13-N16-B17-O18 126° | 63.8

CCOc1ncc(S(C)(=O)=O)c(C(=O)C2CCCCC2)n1

1: C1-C2-O3-C4 180°; C2-O3-C4-N5 1°; C6-C7-S8-C9 105°; C7-C12-C13-O14 54°; C12-C13-C15-C16 -175°; C13 on C15 equatorial | 0.0
2: C1-C2-O3-C4 81°; C2-O3-C4-N5 2°; C6-C7-S8-C9 105°; C7-C12-C13-O14 54°; C12-C13-C15-C16 -177°; C13 on C15 equatorial | 1.5
3: C1-C2-O3-C4 180°; C2-O3-C4-N5 0°; C6-C7-S8-C9 -106°; C7-C12-C13-O14 -58°; C12-C13-C15-C16 -134°; C13 on C15 equatorial | 4.2
4: C1-C2-O3-C4 81°; C2-O3-C4-N5 1°; C6-C7-S8-C9 -104°; C7-C12-C13-O14 -45°; C12-C13-C15-C16 -57°; C13 on C15 axial | 5.8
5: C1-C2-O3-C4 178°; C2-O3-C4-N5 0°; C6-C7-S8-C9 104°; C7-C12-C13-O14 52°; C12-C13-C15-C16 -169° | 22.9

CCOc1ncc(S(N)(=O)=O)cc1P(C)C

1: C1-C2-O3-C4 179°; C2-O3-C4-N5 2°; C6-C7-S8-N9 106°; C7-S8-N9-H23 132°; C12-C13-P14-C15 13° | 0.0
2: C1-C2-O3-C4 82°; C2-O3-C4-N5 0°; C6-C7-S8-N9 101°; C7-S8-N9-H23 127°; C12-C13-P14-C15 -12° | 1.4
3: C1-C2-O3-C4 -81°; C2-O3-C4-N5 -3°; C6-C7-S8-N9 108°; C7-S8-N9-H23 -101°; C12-C13-P14-C15 -114° | 1.5
4: C1-C2-O3-C4 83°; C2-O3-C4-N5 -1°; C6-C7-S8-N9 -104°; C7-S8-N9-H23 -131°; C12-C13-P14-C15 -13° | 1.9
5: C1-C2-O3-C4 179°; C2-O3-C4-N5 1°; C6-C7-S8-N9 -101°; C7-S8-N9-H23 -123°; C12-C13-P14-C15 127° | 3.6

CCOc1ncc(S)o1

1: C1-C2-O3-C4 179°; C2-O3-C4-N5 0°; C6-C7-S8-H16 -107° | 0.0
2: C1-C2-O3-C4 -81°; C2-O3-C4-N5 -2°; C6-C7-S8-H16 109° | 1.0
3: C1-C2-O3-C4 179°; C2-O3-C4-N5 0°; C6-C7-S8-H16 0° | 13.1
4: C1-C2-O3-C4 82°; C2-O3-C4-N5 2°; C6-C7-S8-H16 1° | 14.3
5: C1-C2-O3-C4 180°; C2-O3-C4-N5 -179°; C6-C7-S8-H16 1° | 27.0